Computed conformers (gas phase, atoms numbered as in the SMILES, hydrogens last, ±0.4 kJ/mol):

**C1CN[C@H]2CCN[C@@]23NCC[C@H]3C1**

conformer,shape,energy above the lowest (kJ/mol)
1,differs in other angles,0.0
2,differs in other angles,7.9
3,differs in other angles,8.7
4,differs in other angles,21.1

**C1CN[C@H]2CCN[C@@]23NCC[C@@H]3C1**

conformer,shape,energy above the lowest (kJ/mol)
1,differs in other angles,0.0
2,differs in other angles,8.7

**CC(C)(C)c1ccc2c(NN)cccc2c1**

conformer,shape,energy above the lowest (kJ/mol)
1,C1-C2-C5-C6 -178°; C8-C9-N10-N11 -165°; C9-N10-N11-H29 -82°,0.0
2,C1-C2-C5-C6 -122°; C8-C9-N10-N11 165°; C9-N10-N11-H29 82°,3.3
3,C1-C2-C5-C6 -60°; C8-C9-N10-N11 169°; C9-N10-N11-H29 -90°,6.0
4,C1-C2-C5-C6 -60°; C8-C9-N10-N11 -172°; C9-N10-N11-H29 -75°,19.3

**CC(=O)/C=C\[C@H](C=O)C(C)=O**

conformer,shape,energy above the lowest (kJ/mol)
1,C1-C2-C4-C5 -168°; C4-C5-C6-C7 -81°; C5-C6-C7-O8 -123°; C5-C6-C9-C10 -164°,0.0
2,C1-C2-C4-C5 165°; C4-C5-C6-C7 -139°; C5-C6-C7-O8 6°; C5-C6-C9-C10 -75°,2.7
3,C1-C2-C4-C5 177°; C4-C5-C6-C7 -170°; C5-C6-C7-O8 -3°; C5-C6-C9-C10 -153°,3.1
4,C1-C2-C4-C5 170°; C4-C5-C6-C7 69°; C5-C6-C7-O8 155°; C5-C6-C9-C10 157°,6.4